Bond dissociation enthalpies (calculated, isolated molecules, 298.15 K, some bonds left out, ±0.5 kcal/mol):

C=CC(OC(C)=O)c1ccco1

bond: radicals formed; bond dissociation enthalpy (kcal/mol)
C-H: C=CC(OC(C)=O)c1[c]cco1 + [H]; 120.5
C-H: C=CC(OC(C)=O)c1c[c]co1 + [H]; 119.9
C-H: C=CC(OC(C)=O)c1cc[c]o1 + [H]; 119.7
C-H: [CH]=CC(OC(C)=O)c1ccco1 + [H]; 112.0
C-H: C=[C]C(OC(C)=O)c1ccco1 + [H]; 110.0
C-O: C=CC([O])c1ccco1 + C[C]=O; 100.8
C-H: [CH2]C(=O)OC(C=C)c1ccco1 + [H]; 98.6
C-C: C=C[CH]OC(C)=O + [c]1ccco1; 94.3
C-C: C=CC(O[C]=O)c1ccco1 + [CH3]; 93.7
C-C: [CH]=C + CC(=O)O[CH]c1ccco1; 86.3
C-H: C=C[C](OC(C)=O)c1ccco1 + [H]; 77.0
C-O: C=C[CH]c1ccco1 + CC([O])=O; 62.9

O=NOCC(F)F

C-F: O=NOC[CH]F + [F]; 119.2
C-H: O=NOC[C](F)F + [H]; 101.4
C-C: [CH2]ON=O + F[CH]F; 90.3
C-O: [O]N=O + [CH2]C(F)F; 58.6
N-O: [N]=O + [O]CC(F)F; 40.9

CC(=O)OC=CCN(C)C

C-H: CC(=O)O[C]=CCN(C)C + [H]; 112.7
C-H: CC(=O)OC=[C]CN(C)C + [H]; 111.9
C-O: CC([O])=O + [CH]=CCN(C)C; 100.5
C-H: [CH2]C(=O)OC=CCN(C)C + [H]; 98.2
C-C: [CH3] + CN(C)CC=CO[C]=O; 95.5
C-C: [CH]=COC(C)=O + [CH2]N(C)C; 95.4
C-H: [CH2]N(C)CC=COC(C)=O + [H]; 92.7
C-N: C[N]CC=COC(C)=O + [CH3]; 79.4
C-H: CC(=O)OC=C[CH]N(C)C + [H]; 78.5
C-O: C[C]=O + CN(C)CC=C[O]; 74.0
C-N: [CH2]C=COC(C)=O + C[N]C; 64.0

CC(C)C1CC(C(=O)O)CO1

C-O: CC(C)C1CC([C]=O)CO1 + [OH]; 109.3
O-H: CC(C)C1CC(C([O])=O)CO1 + [H]; 109.2
C-H: [CH2]C(C)C1CC(C(=O)O)CO1 + [H]; 101.6
C-H: CC(C)C1[CH]C(C(=O)O)CO1 + [H]; 99.0
C-H: C[C](C)C1CC(C(=O)O)CO1 + [H]; 97.4
C-H: CC(C)[C]1CC(C(=O)O)CO1 + [H]; 93.5
C-H: CC(C)C1CC(C(=O)O)[CH]O1 + [H]; 92.5
C-C: CC(C)C1C[CH]CO1 + O=[C]O; 89.9
C-H: CC(C)C1C[C](C(=O)O)CO1 + [H]; 89.8
C-C: [CH3] + C[CH]C1CC(C(=O)O)CO1; 88.9
C-C: C[CH]C + O=C(O)C1C[CH]OC1; 84.9

CC(CC#N)=NO

C-C: [CH2]C(C)=NO + [C]#N; 106.2
C-C: [CH3] + N#CC[C]=NO; 100.9
C-H: [CH2]C(CC#N)=NO + [H]; 88.7
C-C: C[C]=NO + [CH2]C#N; 88.4
O-H: CC(CC#N)=N[O] + [H]; 86.6
C-H: CC([CH]C#N)=NO + [H]; 82.3
N-O: CC(=[N])CC#N + [OH]; 63.5

O=C(O)CC(=O)S

O-H: [O]C(=O)CC(=O)S + [H]; 110.7
C-O: O=[C]CC(=O)S + [OH]; 108.8
C-H: O=C(O)[CH]C(=O)S + [H]; 91.7
S-H: O=C(O)CC(=O)[S] + [H]; 89.1
C-C: O=[C]O + [CH2]C(=O)S; 84.2
C-S: O=[C]CC(=O)O + [SH]; 73.8
C-C: [CH2]C(=O)O + O=[C]S; 73.7

O=C(O)c1ccc2nc[nH]c2c1

C-H: O=C(O)c1ccc2n[c][nH]c2c1 + [H]; 116.0
C-H: O=C(O)c1c[c]c2nc[nH]c2c1 + [H]; 114.9
C-H: O=C(O)c1[c]c2[nH]cnc2cc1 + [H]; 114.7
C-H: O=C(O)c1[c]cc2nc[nH]c2c1 + [H]; 114.2
C-O: O=[C]c1ccc2nc[nH]c2c1 + [OH]; 109.4
O-H: [O]C(=O)c1ccc2nc[nH]c2c1 + [H]; 109.3
C-C: O=[C]O + [c]1ccc2nc[nH]c2c1; 108.1
N-H: O=C(O)c1ccc2c(c1)[N]C=N2 + [H]; 101.6

CC(C)CNc1cccc(CN)c1

C-H: CC(C)CNc1cc[c]c(CN)c1 + [H]; 113.6
C-H: CC(C)CNc1[c]c(CN)ccc1 + [H]; 112.7
C-H: CC(C)CNc1[c]ccc(CN)c1 + [H]; 112.7
C-H: CC(C)CNc1c[c]cc(CN)c1 + [H]; 112.2
C-H: [CH2]C(C)CNc1cccc(CN)c1 + [H]; 101.7
C-N: CC(C)C[NH] + NCc1c[c]ccc1; 100.4
N-H: CC(C)CNc1cccc(C[NH])c1 + [H]; 100.2
C-H: C[C](C)CNc1cccc(CN)c1 + [H]; 97.2
C-C: CC(C)CNc1c[c]ccc1 + [CH2]N; 95.1
C-H: CC(C)[CH]Nc1cccc(CN)c1 + [H]; 91.5
C-C: [CH3] + C[CH]CNc1cccc(CN)c1; 89.1
N-H: CC(C)C[N]c1cccc(CN)c1 + [H]; 87.8
C-H: CC(C)CNc1cccc([CH]N)c1 + [H]; 80.6
C-C: C[CH]C + [CH2]Nc1cccc(CN)c1; 79.4
C-N: [CH2]c1cccc(NCC(C)C)c1 + [NH2]; 73.8
C-N: [CH2]C(C)C + [NH]c1cccc(CN)c1; 73.4